Reaction enthalpies from bond strengths (calculated, gas phase, 298.15 K, bond dissociation enthalpies in kcal/mol, ±0.5 kcal/mol)

NCCNC(=O)CCl + ammonia, N -> NCN + CNC(=O)CCl
Broken: C-C in NCCNC(=O)CCl 77.9, N-H in ammonia, N 107.2
Formed: C-N in NCN 81.9, C-H in CNC(=O)CCl 93.9
ΔH = 185.1 - 175.8 = 9.3 kcal/mol